Calculated bond dissociation enthalpy by substituent (gas phase, 298.15 K, ±0.02 eV)

substituent	molecule	product	bond dissociation enthalpy (eV)
trifluoromethyl	CN(CC(F)(F)F)C(=O)CCO	C[N]C(=O)CCO + [CH2]C(F)(F)F	3.954
hydroxy	CN(CO)C(=O)CCO	C[N]C(=O)CCO + [CH2]O	4.008
benzyl	CN(CCc1ccccc1)C(=O)CCO	C[N]C(=O)CCO + [CH2]Cc1ccccc1	4.055
methylsulfonyl	CN(CS(C)(=O)=O)C(=O)CCO	C[N]C(=O)CCO + [CH2]S(C)(=O)=O	4.078
fluoro	CN(CF)C(=O)CCO	C[N]C(=O)CCO + [CH2]F	4.177

substituent	molecule	product	bond dissociation enthalpy (eV)
dihydroxyboryl	N#CCCC(=N)OCB(O)O	N#CCCC(=N)[O] + [CH2]B(O)O	3.383
H	COC(=N)CCC#N	[CH3] + N#CCCC(=N)[O]	3.467
acetamido	CC(=O)NCOC(=N)CCC#N	[CH2]NC(C)=O + N#CCCC(=N)[O]	3.535
tert-butyl	CC(C)(C)COC(=N)CCC#N	[CH2]C(C)(C)C + N#CCCC(=N)[O]	3.613
2-hydroxyethyl	N#CCCC(=N)OCCCO	N#CCCC(=N)[O] + [CH2]CCO	3.685

substituent	molecule	product	bond dissociation enthalpy (eV)
formyl	O=CC(NC(=O)c1ccccc1)C(=O)O	O=C[C](NC(=O)c1ccccc1)C(=O)O + [H]	3.382
ethyl	CCC(NC(=O)c1ccccc1)C(=O)O	CC[C](NC(=O)c1ccccc1)C(=O)O + [H]	3.645
hydroxymethyl	O=C(NC(CO)C(=O)O)c1ccccc1	O=C(O)[C](CO)NC(=O)c1ccccc1 + [H]	3.742
methoxy	COC(NC(=O)c1ccccc1)C(=O)O	CO[C](NC(=O)c1ccccc1)C(=O)O + [H]	3.834
chloro	O=C(NC(Cl)C(=O)O)c1ccccc1	O=C(O)[C](Cl)NC(=O)c1ccccc1 + [H]	3.969